**Computed reaction enthalpies from bond strengths (isolated molecules, 298.15 K, bond dissociation enthalpies in kcal/mol, ±0.6 kcal/mol)**

CC(C)(C)CC=Cc1cccc(C#N)c1 + ClCl (chlorine) -> CC(C)(C)CC=Cc1ccc(Cl)c(C#N)c1 + Cl (hydrogen chloride); broken C-H in CC(C)(C)CC=Cc1cccc(C#N)c1 114.9, Cl-Cl in ClCl (chlorine) 57.8; formed C-Cl in CC(C)(C)CC=Cc1ccc(Cl)c(C#N)c1 97.0, H-Cl in Cl (hydrogen chloride) 103.0; ΔH 172.7 - 200.0 = -27.3 kcal/mol